Isomers (computed, gas phase, 298.15 K, ±1 kJ/mol)

**C14H23NO2Si**

isomer                              relative enthalpy (kJ/mol)
CO/C(Cc1ccc(OC)cc1)=N\C[Si](C)(C)C  18.2
CO/C(Cc1ccc(OC)cc1)=N/C[Si](C)(C)C  0.0

**C8H14N2O2**

isomer                          relative enthalpy (kJ/mol)
NC[C@@H]1C[C@@H](C(N)=O)CCC1=O  0.5
NC[C@@H]1C[C@H](C(N)=O)CCC1=O   0.0